**Calculated binding of pairs of molecules (isolated molecules, best geometry found, against the relaxed molecules far apart, ±0.4 kJ/mol)**

pair: interaction energy (kJ/mol)
CN with c1cc[nH]c1: -31.6

17
CN and c1cc[nH]c1, interaction energy -31.6 kJ/mol
C 0.8854 2.2980 -1.2033
N 1.8378 1.3307 -0.6497
H 0.1760 2.5805 -0.4290
H 1.3477 3.2041 -1.5988
H 0.3231 1.8226 -2.0039
H 2.3944 1.7666 0.0733
H 2.4872 1.0324 -1.3648
C -1.9495 -1.9491 0.3640
C -1.3632 -2.0174 1.6560
C -0.2244 -1.2466 1.6248
N -0.0996 -0.7188 0.3710
C -1.1444 -1.1392 -0.4027
H -2.8523 -2.4333 0.0353
H -1.7306 -2.5653 2.5059
H 0.5017 -1.0359 2.3894
H 0.6443 -0.0986 0.0616
H -1.2335 -0.8309 -1.4292